## Calculated geometry and vibrations (isolated molecules, Å, at the energy minimum)

### OB(O)Oc1ccc(CBr)c(OC(F)(F)F)c1, C8H7BBrF3O4

Frequencies (harmonic, cm-1): 22, 26, 32, 43, 59, 81, 92, 122, 169, 253, 257, 275, 319, 369, 377, 423, 462, 476, 491, 506, 529, 552, 574, 611, 636, 637, 656, 670, 701, 753, 756, 812, 843, 865, 883, 903, 926, 969, 1000, 1028, 1040, 1115, 1164, 1190, 1207, 1225, 1252, 1260, 1297, 1307, 1316, 1334, 1430, 1455, 1475, 1492, 1550, 1634, 1667, 3123, 3187, 3198, 3228, 3230, 3882, 3887
Zero-point energy: 99.1 kcal/mol
Entropy at 298.15 K (vibrations below 60 cm^-1 counted as 60): 548.3 J/(mol K)
Rotational constants (GHz): 0.417, 0.215, 0.153

24
OB(O)Oc1ccc(CBr)c(OC(F)(F)F)c1
C -0.139 0.753 -0.905
C 0.742 1.444 -0.080
O -0.822 -4.495 1.723
C 1.311 2.762 -0.466
H 1.551 -4.116 1.987
C 0.598 -0.405 1.491
O -0.463 1.316 -2.145
Br 2.970 2.534 -1.485
H -1.313 -1.013 -1.244
C -1.686 1.875 -2.247
C 1.097 0.836 1.124
H 0.658 3.335 -1.111
H 1.589 3.346 0.404
F -1.775 2.431 -3.440
H 0.884 -0.860 2.426
O -0.827 -2.279 0.940
F -1.889 2.816 -1.323
H -1.755 -4.418 1.523
C -0.642 -0.494 -0.578
C -0.266 -1.070 0.628
O 1.203 -3.283 1.666
B -0.136 -3.351 1.449
H 1.782 1.349 1.784
F -2.672 0.988 -2.121

### CSC1(S(=O)(=O)CN(C)[C@]2(CCl)C[C@H](N)CO2)CCCCC1, C14H27ClN2O3S2

Frequencies (harmonic, cm-1): 27, 35, 48, 55, 80, 88, 102, 118, 136, 138, 159, 178, 186, 187, 204, 236, 245, 253, 261, 264, 276, 283, 287, 298, 313, 332, 350, 370, 386, 406, 421, 455, 468, 483, 495, 517, 535, 562, 587, 603, 687, 734, 751, 764, 797, 803, 809, 842, 848, 860, 881, 892, 908, 918, 919, 928, 953, 977, 986, 992, 1008, 1038, 1052, 1054, 1063, 1086, 1110, 1114, 1122, 1131, 1148, 1158, 1162, 1167, 1172, 1177, 1210, 1220, 1238, 1248, 1276, 1290, 1300, 1302, 1304, 1306, 1318, 1332, 1336, 1349, 1354, 1355, 1359, 1374, 1375, 1386, 1394, 1394, 1440, 1444, 1462, 1473, 1475, 1485, 1488, 1491, 1493, 1496, 1503, 1504, 1514, 1526, 1535, 1660, 2980, 3002, 3013, 3021, 3034, 3037, 3040, 3050, 3050, 3053, 3061, 3078, 3083, 3088, 3088, 3094, 3111, 3111, 3117, 3136, 3140, 3151, 3156, 3163, 3166, 3498, 3592
Zero-point energy: 262.4 kcal/mol
Entropy at 298.15 K (vibrations below 60 cm^-1 counted as 60): 672.3 J/(mol K)
Rotational constants (GHz): 0.323, 0.180, 0.149

49
CSC1(S(=O)(=O)CN(C)[C@]2(CCl)C[C@H](N)CO2)CCCCC1
C -1.472 -0.555 1.443
C 0.233 3.540 0.403
N 0.988 4.040 -0.729
H 1.751 2.629 1.702
H -2.322 -0.928 2.028
H 2.498 -0.296 -1.784
C -1.345 1.900 1.248
C 0.876 -3.136 -0.981
H -3.255 1.530 -0.478
Cl -2.511 1.402 3.711
O -0.895 -3.069 1.439
H 1.459 0.075 -3.152
H -3.864 0.628 0.927
H 2.860 -1.963 -3.564
H 2.311 -4.044 -2.287
C 0.406 -0.711 -1.460
C -3.110 0.638 0.129
N -1.750 0.618 0.654
C 2.221 -2.682 1.756
H 2.859 -2.332 2.565
H 1.141 -2.322 -3.616
C 2.123 -3.060 -1.855
C 0.921 2.356 1.056
H -3.295 2.613 1.869
H 1.007 3.353 -1.473
H 1.284 1.658 0.294
O -0.081 1.754 1.864
C -1.161 2.954 0.135
H 0.020 -3.431 -1.595
H -0.470 -0.980 -2.054
C 0.541 -1.774 -0.360
H -1.163 2.449 -0.832
S -1.068 -2.018 0.470
H 0.568 4.878 -1.107
H 2.990 -2.806 -1.240
H -1.944 3.712 0.131
C -2.308 2.460 2.295
H -0.627 -0.388 2.102
H 0.195 0.259 -1.012
H -3.262 -0.236 -0.497
H -1.920 3.408 2.658
H 1.339 -3.163 2.166
C 1.640 -0.652 -2.358
S 1.769 -1.193 0.844
H 2.786 -3.371 1.132
H 0.980 -3.888 -0.202
C 1.958 -2.017 -2.954
H 0.158 4.347 1.134
O -2.057 -2.184 -0.565